## Bond lengths and angles (calculated, isolated molecules, atoms numbered as in the SMILES, hydrogens last)

### CC(=O)[C@H]1[C@@H](Cc2ccccc2)CN[C@H]1Cl

{"bond": "C1-C2", "length_angstrom": 1.507}
{"bond": "C2=O3", "length_angstrom": 1.211}
{"bond": "C2-C4", "length_angstrom": 1.517}
{"bond": "C4-C5", "length_angstrom": 1.551}
{"bond": "C5-C6", "length_angstrom": 1.535}
{"bond": "C6-C7", "length_angstrom": 1.506}
{"bond": "C7:C8", "length_angstrom": 1.394}
{"bond": "C8:C9", "length_angstrom": 1.392}
{"bond": "C9:C10", "length_angstrom": 1.389}
{"bond": "C10:C11", "length_angstrom": 1.392}
{"bond": "C11:C12", "length_angstrom": 1.389}
{"bond": "C5-C13", "length_angstrom": 1.548}
{"bond": "C13-N14", "length_angstrom": 1.467}
{"bond": "N14-C15", "length_angstrom": 1.401}
{"bond": "C15-Cl16", "length_angstrom": 1.876}
{"bond": "C15-C4", "length_angstrom": 1.521}
{"bond": "C12:C7", "length_angstrom": 1.397}

{"angle": "C1-C2-O3", "value_degrees": 121.5}
{"angle": "C1-C2-C4", "value_degrees": 117.1}
{"angle": "O3-C2-C4", "value_degrees": 121.2}
{"angle": "C2-C4-C5", "value_degrees": 119.5}
{"angle": "C2-C4-C15", "value_degrees": 118.2}
{"angle": "C5-C4-C15", "value_degrees": 103.8}
{"angle": "C4-C5-C6", "value_degrees": 116.3}
{"angle": "C4-C5-C13", "value_degrees": 103.1}
{"angle": "C6-C5-C13", "value_degrees": 111.3}
{"angle": "C5-C6-C7", "value_degrees": 111.0}
{"angle": "C6-C7-C8", "value_degrees": 121.4}
{"angle": "C6-C7-C12", "value_degrees": 120.2}
{"angle": "C8-C7-C12", "value_degrees": 118.4}
{"angle": "C7-C8-C9", "value_degrees": 120.9}

### CC(=O)[C@H]1[C@@H](Cc2ccccc2)CN[C@@H]1Cl

{"bond": "C1-C2", "length_angstrom": 1.506}
{"bond": "C2=O3", "length_angstrom": 1.210}
{"bond": "C2-C4", "length_angstrom": 1.515}
{"bond": "C4-C5", "length_angstrom": 1.559}
{"bond": "C5-C6", "length_angstrom": 1.535}
{"bond": "C6-C7", "length_angstrom": 1.504}
{"bond": "C7:C8", "length_angstrom": 1.396}
{"bond": "C8:C9", "length_angstrom": 1.389}
{"bond": "C9:C10", "length_angstrom": 1.392}
{"bond": "C10:C11", "length_angstrom": 1.390}
{"bond": "C11:C12", "length_angstrom": 1.392}
{"bond": "C5-C13", "length_angstrom": 1.529}
{"bond": "C13-N14", "length_angstrom": 1.458}
{"bond": "N14-C15", "length_angstrom": 1.412}
{"bond": "C15-Cl16", "length_angstrom": 1.860}
{"bond": "C15-C4", "length_angstrom": 1.534}
{"bond": "C12:C7", "length_angstrom": 1.394}

{"angle": "C1-C2-O3", "value_degrees": 122.1}
{"angle": "C1-C2-C4", "value_degrees": 115.6}
{"angle": "O3-C2-C4", "value_degrees": 122.3}
{"angle": "C2-C4-C5", "value_degrees": 113.2}
{"angle": "C2-C4-C15", "value_degrees": 113.5}
{"angle": "C5-C4-C15", "value_degrees": 104.6}
{"angle": "C4-C5-C6", "value_degrees": 113.2}
{"angle": "C4-C5-C13", "value_degrees": 101.0}
{"angle": "C6-C5-C13", "value_degrees": 111.6}
{"angle": "C5-C6-C7", "value_degrees": 112.2}
{"angle": "C6-C7-C8", "value_degrees": 120.4}
{"angle": "C6-C7-C12", "value_degrees": 121.1}
{"angle": "C8-C7-C12", "value_degrees": 118.5}
{"angle": "C7-C8-C9", "value_degrees": 120.9}

### OCc1c(COc2ccnnc2)cnnc1O

{"bond": "O1-C2", "length_angstrom": 1.422}
{"bond": "C2-C3", "length_angstrom": 1.505}
{"bond": "C3:C4", "length_angstrom": 1.381}
{"bond": "C4-C5", "length_angstrom": 1.499}
{"bond": "C5-O6", "length_angstrom": 1.420}
{"bond": "O6-C7", "length_angstrom": 1.349}
{"bond": "C7:C8", "length_angstrom": 1.377}
{"bond": "C8:C9", "length_angstrom": 1.398}
{"bond": "C9:N10", "length_angstrom": 1.325}
{"bond": "N10:N11", "length_angstrom": 1.340}
{"bond": "N11:C12", "length_angstrom": 1.321}
{"bond": "C4:C13", "length_angstrom": 1.402}
{"bond": "C13:N14", "length_angstrom": 1.324}
{"bond": "N14:N15", "length_angstrom": 1.332}
{"bond": "N15:C16", "length_angstrom": 1.320}
{"bond": "C16-O17", "length_angstrom": 1.348}
{"bond": "C16:C3", "length_angstrom": 1.402}
{"bond": "C12:C7", "length_angstrom": 1.403}

{"angle": "O1-C2-C3", "value_degrees": 112.1}
{"angle": "C2-C3-C4", "value_degrees": 122.9}
{"angle": "C2-C3-C16", "value_degrees": 122.0}
{"angle": "C4-C3-C16", "value_degrees": 115.1}
{"angle": "C3-C4-C5", "value_degrees": 121.0}
{"angle": "C3-C4-C13", "value_degrees": 117.7}
{"angle": "C5-C4-C13", "value_degrees": 121.3}
{"angle": "C4-C5-O6", "value_degrees": 108.5}
{"angle": "C5-O6-C7", "value_degrees": 115.9}
{"angle": "O6-C7-C8", "value_degrees": 126.4}
{"angle": "O6-C7-C12", "value_degrees": 116.5}
{"angle": "C8-C7-C12", "value_degrees": 117.1}
{"angle": "C7-C8-C9", "value_degrees": 116.0}
{"angle": "C8-C9-N10", "value_degrees": 125.0}

### CO[C@H]1[C@H](CCO)CCC[C@@H]1OCC1CCSCC1

{"bond": "C1-O2", "length_angstrom": 1.410}
{"bond": "O2-C3", "length_angstrom": 1.422}
{"bond": "C3-C4", "length_angstrom": 1.532}
{"bond": "C4-C5", "length_angstrom": 1.533}
{"bond": "C5-C6", "length_angstrom": 1.519}
{"bond": "C6-O7", "length_angstrom": 1.419}
{"bond": "C4-C8", "length_angstrom": 1.533}
{"bond": "C8-C9", "length_angstrom": 1.527}
{"bond": "C9-C10", "length_angstrom": 1.525}
{"bond": "C10-C11", "length_angstrom": 1.523}
{"bond": "C11-O12", "length_angstrom": 1.419}
{"bond": "O12-C13", "length_angstrom": 1.412}
{"bond": "C13-C14", "length_angstrom": 1.521}
{"bond": "C14-C15", "length_angstrom": 1.530}
{"bond": "C15-C16", "length_angstrom": 1.520}
{"bond": "C16-S17", "length_angstrom": 1.806}
{"bond": "S17-C18", "length_angstrom": 1.806}
{"bond": "C18-C19", "length_angstrom": 1.520}
{"bond": "C11-C3", "length_angstrom": 1.532}
{"bond": "C19-C14", "length_angstrom": 1.530}

{"angle": "C1-O2-C3", "value_degrees": 113.6}
{"angle": "O2-C3-C4", "value_degrees": 106.3}
{"angle": "O2-C3-C11", "value_degrees": 109.9}
{"angle": "C4-C3-C11", "value_degrees": 113.4}
{"angle": "C3-C4-C5", "value_degrees": 115.3}
{"angle": "C3-C4-C8", "value_degrees": 109.5}
{"angle": "C5-C4-C8", "value_degrees": 110.9}
{"angle": "C4-C5-C6", "value_degrees": 115.1}
{"angle": "C5-C6-O7", "value_degrees": 112.2}
{"angle": "C4-C8-C9", "value_degrees": 112.0}
{"angle": "C8-C9-C10", "value_degrees": 110.6}
{"angle": "C9-C10-C11", "value_degrees": 111.7}
{"angle": "C10-C11-O12", "value_degrees": 112.7}
{"angle": "C10-C11-C3", "value_degrees": 111.4}

### COc1ccc(C[C@H](C=O)CC#N)cc1

{"bond": "C1-O2", "length_angstrom": 1.415}
{"bond": "O2-C3", "length_angstrom": 1.358}
{"bond": "C3:C4", "length_angstrom": 1.391}
{"bond": "C4:C5", "length_angstrom": 1.395}
{"bond": "C5:C6", "length_angstrom": 1.390}
{"bond": "C6-C7", "length_angstrom": 1.505}
{"bond": "C7-C8", "length_angstrom": 1.542}
{"bond": "C8-C9", "length_angstrom": 1.508}
{"bond": "C9=O10", "length_angstrom": 1.205}
{"bond": "C8-C11", "length_angstrom": 1.527}
{"bond": "C11-C12", "length_angstrom": 1.461}
{"bond": "C12#N13", "length_angstrom": 1.156}
{"bond": "C6:C14", "length_angstrom": 1.399}
{"bond": "C14:C15", "length_angstrom": 1.383}
{"bond": "C15:C3", "length_angstrom": 1.397}

{"angle": "C1-O2-C3", "value_degrees": 116.9}
{"angle": "O2-C3-C4", "value_degrees": 124.6}
{"angle": "O2-C3-C15", "value_degrees": 115.8}
{"angle": "C4-C3-C15", "value_degrees": 119.7}
{"angle": "C3-C4-C5", "value_degrees": 119.5}
{"angle": "C4-C5-C6", "value_degrees": 121.6}
{"angle": "C5-C6-C7", "value_degrees": 120.8}
{"angle": "C5-C6-C14", "value_degrees": 118.0}
{"angle": "C7-C6-C14", "value_degrees": 121.2}
{"angle": "C6-C7-C8", "value_degrees": 113.5}
{"angle": "C7-C8-C9", "value_degrees": 110.6}
{"angle": "C7-C8-C11", "value_degrees": 113.7}
{"angle": "C9-C8-C11", "value_degrees": 110.0}
{"angle": "C8-C9-O10", "value_degrees": 124.6}